Calculated conformers (gas phase, atoms numbered as in the SMILES, hydrogens last, ±0.1 kcal/mol)

CC(C)[C@@]12CCCN[C@@]1(C#N)[C@@H](CO)C[C@H]2/C=N\[C@H]1OC[C@H]1C

{"conformer": "1", "shape": "C1-C2-C4-C5 -81°; C9-C12-C13-O14 -69°; C12-C13-O14-H41 175°; C15-C16-C17-N18 -144°; C17-N18-C19-O20 13°; C2 on C4 axial; C16 on C4 equatorial; C10 on C9 axial; C12 on C9 equatorial", "energy_above_the_lowest_kcal_per_mol": 0.00}
{"conformer": "2", "shape": "C1-C2-C4-C5 42°; C9-C12-C13-O14 -168°; C12-C13-O14-H41 -174°; C15-C16-C17-N18 -126°; C17-N18-C19-O20 43°; C2 on C4 axial; C16 on C4 equatorial; C10 on C9 axial; C12 on C9 equatorial", "energy_above_the_lowest_kcal_per_mol": 1.06}
{"conformer": "3", "shape": "C1-C2-C4-C5 -82°; C9-C12-C13-O14 -61°; C12-C13-O14-H41 69°; C15-C16-C17-N18 7°; C17-N18-C19-O20 65°; C2 on C4 axial; C16 on C4 equatorial; C10 on C9 axial; C12 on C9 equatorial; hydrogen bond O14-H···N8 2.21 Å", "energy_above_the_lowest_kcal_per_mol": 1.76}
{"conformer": "4", "shape": "C1-C2-C4-C5 159°; C9-C12-C13-O14 161°; C12-C13-O14-H41 173°; C15-C16-C17-N18 -155°; C17-N18-C19-O20 22°; C2 on C4 axial; C16 on C4 equatorial; C10 on C9 axial; C12 on C9 equatorial", "energy_above_the_lowest_kcal_per_mol": 3.65}
{"conformer": "5", "shape": "C1-C2-C4-C5 43°; C9-C12-C13-O14 -68°; C12-C13-O14-H41 178°; C15-C16-C17-N18 4°; C17-N18-C19-O20 179°; C2 on C4 axial; C16 on C4 equatorial; C10 on C9 axial; C12 on C9 equatorial", "energy_above_the_lowest_kcal_per_mol": 5.69}

Nc1ccc([C@@H](C[C@H]2CO2)N=O)cc1

{"conformer": "1", "shape": "H15-N1-C2-C3 26°; C4-C5-C6-C7 116°; C5-C6-C7-C8 -63°; C6-C7-C8-C9 -141°; C5-C6-N11-O12 124°", "energy_above_the_lowest_kcal_per_mol": 0.00}
{"conformer": "2", "shape": "H15-N1-C2-C3 -25°; C4-C5-C6-C7 115°; C5-C6-C7-C8 -62°; C6-C7-C8-C9 -137°; C5-C6-N11-O12 -114°", "energy_above_the_lowest_kcal_per_mol": 0.06}
{"conformer": "3", "shape": "H15-N1-C2-C3 -27°; C4-C5-C6-C7 -62°; C5-C6-C7-C8 -66°; C6-C7-C8-C9 94°; C5-C6-N11-O12 124°", "energy_above_the_lowest_kcal_per_mol": 0.41}
{"conformer": "4", "shape": "H15-N1-C2-C3 156°; C4-C5-C6-C7 127°; C5-C6-C7-C8 -64°; C6-C7-C8-C9 -139°; C5-C6-N11-O12 -6°", "energy_above_the_lowest_kcal_per_mol": 0.88}
{"conformer": "5", "shape": "H15-N1-C2-C3 25°; C4-C5-C6-C7 125°; C5-C6-C7-C8 -175°; C6-C7-C8-C9 91°; C5-C6-N11-O12 116°", "energy_above_the_lowest_kcal_per_mol": 1.01}